## Proton affinities of CC(=O)Oc1ccc2nc(S)[nH]c2c1, calculated (gas phase, 298.15 K, ±0.6 kcal/mol)

| ion formed | atom | proton affinity (kcal/mol) |
| --- | --- | --- |
| CC(=O)Oc1ccc2[nH+]c(S)[nH]c2c1 | N | 226.4 |
| CC(=[OH+])Oc1ccc2nc(S)[nH]c2c1 | O | 201.7 |
| CC(=O)[OH+]c1ccc2nc(S)[nH]c2c1 | O | 184.3 |
| CC(=O)Oc1ccc2nc([SH2+])[nH]c2c1 | S | 180.6 |